Computed geometry (gas phase, Å, at the energy minimum)

COC(=O)[C@H]1[C@H](B(O)O)OC[C@H]1C#Cc1occc1O, C12H13BO7

Rotational constants (GHz): 0.563, 0.208, 0.190

33
C12H13BO7
H 1.9151 -2.2585 0.5927
C 3.7137 0.8194 -3.2321
C -2.8912 0.6013 -1.0887
O -3.5417 1.7077 2.8658
H -2.4355 -1.1229 1.1355
H 1.1258 -3.8043 1.0126
B -2.2937 1.3260 2.5073
H 4.2203 0.9999 -4.1618
O 3.0003 0.3875 0.1762
H -4.1053 1.7532 2.0887
H 5.1371 0.9710 -1.5830
C -1.8353 -0.5125 -0.8575
C -0.3173 -0.9459 1.1295
C -1.9670 0.9874 0.9892
C -1.6746 -0.4807 0.6893
C 4.1400 0.7980 -1.9447
C 2.9846 0.5027 -1.1646
H -2.5239 1.3226 -1.8191
H -1.1114 1.5784 0.6349
H -0.4982 0.9366 3.1042
O -3.1079 1.2389 0.1679
C 0.5886 0.0642 -1.8000
H 1.3998 -2.5595 2.2662
H -2.1949 -1.4829 -1.1948
O 2.3898 0.5619 -3.3237
C 1.9410 0.3634 -2.0402
O -0.1387 -2.2383 0.9045
O 0.5310 -0.2242 1.6176
H 2.1079 0.2561 0.5278
H -3.8430 0.1958 -1.4251
O -1.3452 1.2115 3.4681
C -0.5416 -0.2112 -1.4631
C 1.1713 -2.7427 1.2205

CO[C@]1([Si](C)(C)C)Cc2oc(C(=O)/C=N\O)nc21, C11H16N2O4Si

Rotational constants (GHz): 0.741, 0.194, 0.184

34
C11H16N2O4Si
H -2.0267 -2.8451 -1.1287
H -3.4055 -2.0180 -1.8801
H 1.5303 -1.6670 -1.6481
Si 0.2105 0.9353 -1.9781
C 0.4222 0.6905 -3.8129
C 0.5182 -1.6346 0.3170
C 1.8466 1.2823 -1.1462
C 0.5770 -1.8800 -1.1665
H -1.1689 2.3747 -0.5258
C 0.4394 -0.7050 2.2101
H -2.8514 -1.5336 -0.2599
C -2.5358 -1.8857 -1.2437
H 0.9298 0.7499 7.1282
H 2.2849 2.1980 -1.5463
H -1.9730 2.0786 -2.0699
C 0.8004 -0.5084 3.6385
H 0.7676 1.6080 -4.2918
C -1.0112 2.2878 -1.6021
O -1.7110 -0.9272 -1.8828
O 1.6379 -1.2019 4.1685
H -0.5256 0.4042 -4.2690
O 1.0213 0.3132 6.2769
C -0.4182 -0.6865 0.3022
H 0.1910 -2.8354 -1.5148
C -0.4926 -0.6695 -1.2343
N -0.4765 -0.0545 1.5368
H 1.7182 1.4205 -0.0713
H -0.6628 1.1406 3.6785
N 0.1213 1.0065 5.5010
C 0.0456 0.5992 4.2877
O 1.1313 -1.6765 1.5251
H 2.5703 0.4807 -1.2998
H 1.1506 -0.0924 -4.0287
H -0.6552 3.2514 -1.9693

NCCNc1cccc(N)c1, C8H13N3

Rotational constants (GHz): 2.457, 0.548, 0.462

24
C8H13N3
H 1.6966 -0.9552 0.0388
H 3.0019 0.1883 2.0828
C -1.2779 0.3798 0.0411
H 3.7554 0.8914 -0.6498
H 0.1840 -2.5625 -0.7983
H 3.2426 1.8381 1.5017
N 3.6850 0.2454 0.1257
C -1.8435 -2.0080 -1.2394
N -3.5140 1.1739 -0.4159
C -0.5795 -1.8008 -0.7168
H -2.0631 -2.9404 -1.7410
H 4.6275 0.0440 0.4276
H -1.0709 1.3235 0.5272
H 1.3236 1.6021 -0.0301
H 0.8714 1.3172 1.6506
C 1.4442 0.9090 0.8160
N 0.9738 -0.4174 0.4940
C -2.8392 -1.0419 -1.1300
H -3.8227 -1.2129 -1.5464
C 2.9061 0.8377 1.2129
H -3.4018 1.7879 0.3737
C -0.2853 -0.5949 -0.0635
C -2.5534 0.1577 -0.4842
H -4.4608 0.8380 -0.4769

OB(OC[C@]12NCC[C@H]1CCCCO2)c1cnccn1, C13H20BN3O3

Rotational constants (GHz): 0.636, 0.207, 0.191

40
C13H20BN3O3
C 3.0502 1.5678 -0.5821
H -1.9019 -2.9379 -0.6057
N -2.1952 -1.9927 -0.4116
N 4.3088 -0.0893 0.5715
N 3.9087 2.5489 -0.2961
H -0.2890 -1.6050 -2.3287
H -0.9882 -1.2855 2.7977
O -0.4743 -0.9645 0.8701
H 0.3525 -2.5412 -0.9552
H -2.3437 -0.9868 1.7219
C -3.2781 -1.5167 -1.2791
C -1.6882 0.2528 -0.9690
H -3.2072 0.7251 0.5131
H -2.2237 -0.5616 -2.9078
H -0.3838 1.8161 0.6597
B 2.2147 -0.9176 -0.4620
C 3.2303 0.2492 -0.1618
H -1.6725 2.7103 1.4335
C 0.0502 -1.5494 -1.2950
C 4.9689 2.1924 0.4286
C -1.3727 1.7125 1.1113
C -2.7126 -0.2772 -1.9758
H 3.2907 -2.1192 0.5394
H -3.4794 0.4595 -2.2132
C 5.1685 0.8846 0.8596
C -1.2756 0.8019 2.3347
O 1.1414 -0.6461 -1.2429
H 6.0370 0.6222 1.4489
H -0.3528 1.0168 2.8753
H -2.7275 2.0412 -0.5296
C -2.3387 1.1976 0.0447
C -1.3291 -0.6705 1.9651
H 2.1790 1.8319 -1.1668
H -2.1022 1.0040 3.0215
H 5.6796 2.9694 0.6772
H -0.8872 0.8052 -1.4625
C -1.0879 -1.0545 -0.4038
O 2.4690 -2.1513 0.0363
H -4.1511 -1.2564 -0.6762
H -3.5870 -2.2860 -1.9854

CC(C)(C)CS(=O)(=O)NCC#N, C7H14N2O2S

Rotational constants (GHz): 1.001, 0.774, 0.536

26
C7H14N2O2S
C -0.6760 1.4129 0.5062
H 1.7762 -0.6076 -0.9225
H -0.4817 1.1814 1.5546
H -0.6474 1.1130 -2.1933
H 1.5947 2.8730 0.1988
C 0.2573 1.5713 -1.7917
H 2.0107 1.4626 1.1836
C 1.7703 1.7970 0.1772
O 1.4010 -0.7005 2.0573
S 0.8089 -1.4292 0.9852
H -1.0060 -3.3979 0.3309
C 0.5340 1.0844 -0.3674
N -0.7514 -1.6799 1.4452
O 1.2909 -2.7121 0.5842
C -2.2386 -1.9012 -0.4838
H -1.5692 0.8848 0.1680
C -1.6066 -2.5591 0.6760
N -2.7055 -1.3336 -1.3764
H 1.0891 1.3299 -2.4548
H -2.3898 -2.9492 1.3224
H -1.1857 -0.8601 1.8421
C 0.7917 -0.4269 -0.4862
H 0.0567 -0.8991 -1.1406
H -0.8827 2.4814 0.4458
H 0.1251 2.6535 -1.7970
H 2.6336 1.6113 -0.4637

O=[N+]([O-])C1=C[C@H](F)C1, C4H4FNO2

Rotational constants (GHz): 5.737, 1.228, 1.062

12
C4H4FNO2
O 1.3213 -1.0911 -2.2594
N 0.8280 -1.3947 -1.1829
C -0.6274 1.1533 0.6618
H -1.3080 -0.9767 1.0241
H -1.6653 1.4448 0.5152
F -0.0706 1.9960 1.5927
C -0.4134 -0.3640 0.9508
C 0.1730 0.9792 -0.6100
H 0.4874 1.6420 -1.3985
C 0.2768 -0.3310 -0.3803
H 0.2409 -0.5345 1.8006
O 0.7572 -2.5233 -0.7141